Bonds broken and formed (calculated, gas phase, 298.15 K, bond dissociation enthalpies in kcal/mol, machine-learned potential, ±0.6 kcal/mol):

CC(=O)Oc1cnc(C=O)cn1 + BrBr (bromine) -> O=CBr + CC(=O)Oc1cnc(Br)cn1; broken C-C in CC(=O)Oc1cnc(C=O)cn1 94.3, Br-Br in BrBr (bromine) 46.0; formed C-Br in O=CBr 67.7, C-Br in CC(=O)Oc1cnc(Br)cn1 77.7; ΔH 140.3 - 145.4 = -5.1 kcal/mol

CC(=O)Oc1cnc(Cl)cn1 + [H][H] (hydrogen) -> Oc1cnc(Cl)cn1 + CC=O (acetaldehyde); broken O-C in CC(=O)Oc1cnc(Cl)cn1 78.2, H-H in [H][H] (hydrogen) 104.1; formed O-H in Oc1cnc(Cl)cn1 94.5, C-H in CC=O (acetaldehyde) 89.1; ΔH 182.3 - 183.6 = -1.3 kcal/mol